**Bonds broken and formed, computed (isolated molecules, 298.15 K, bond dissociation enthalpies in kcal/mol, from a machine-learned potential, ±0.5 kcal/mol)**

O=C(NCF)NCS + S -> SCS + NC(=O)NCF
Broken: C-N in O=C(NCF)NCS 87.3, S-H in S 90.9
Formed: C-S in SCS 67.4, N-H in NC(=O)NCF 109.2
ΔH = 178.2 - 176.6 = 1.6 kcal/mol

O=C(NCO)NCC1CC1 + C -> CCNC(=O)NCO + C1CC1
Broken: C-C in O=C(NCO)NCC1CC1 93.1, C-H in C 104.7
Formed: C-C in CCNC(=O)NCO 84.1, C-H in C1CC1 108.7
ΔH = 197.8 - 192.8 = 5.0 kcal/mol

O=C(NCS)NCC(F)(F)F + C -> CNCS + O=CNCC(F)(F)F
Broken: N-C in O=C(NCS)NCC(F)(F)F 96.0, C-H in C 104.7
Formed: N-C in CNCS 82.6, C-H in O=CNCC(F)(F)F 95.2
ΔH = 200.7 - 177.8 = 22.9 kcal/mol

O=C(NCS)NCCl + N -> NS + CNC(=O)NCCl
Broken: S-C in O=C(NCS)NCCl 70.1, N-H in N 107.2
Formed: S-N in NS 66.6, C-H in CNC(=O)NCCl 94.5
ΔH = 177.3 - 161.1 = 16.2 kcal/mol